**Conformers, computed (isolated molecules, atoms numbered as in the SMILES, hydrogens last, ±0.1 kcal/mol)**

CN1CC[C@@H](B(O)O)[C@@]2([C@@H](O)c3cncnc3)C[C@@H](CO)C[C@@H]12

conformer: shape | energy above the lowest (kcal/mol)
1: C4-C5-B6-O7 87°; C5-B6-O7-H32 -175°; C5-B6-O8-H33 178°; C5-C9-C10-O11 -63°; C9-C10-O11-H35 -176°; C1 on N2 equatorial; B6 on C5 equatorial; C10 on C9 equatorial; C18 on C9 axial; C22 on C23 equatorial | 0.00
2: C4-C5-B6-O7 -169°; C5-B6-O7-H32 180°; C5-B6-O8-H33 180°; C5-C9-C10-O11 177°; C9-C10-O11-H35 -175° | 0.53
3: C4-C5-B6-O7 7°; C5-B6-O7-H32 0°; C5-B6-O8-H33 180°; C5-C9-C10-O11 173°; C9-C10-O11-H35 67° | 0.57
4: C4-C5-B6-O7 -163°; C5-B6-O7-H32 -180°; C5-B6-O8-H33 180°; C5-C9-C10-O11 176°; C9-C10-O11-H35 -175° | 0.92
5: C4-C5-B6-O7 32°; C5-B6-O7-H32 -170°; C5-B6-O8-H33 -166°; C5-C9-C10-O11 68°; C9-C10-O11-H35 -168°; C1 on N2 equatorial; B6 on C5 axial; C10 on C9 axial; C18 on C9 equatorial; C22 on C23 axial | 1.36

CN1CC[C@@H](B(O)O)[C@@]2([C@H](O)c3cncnc3)C[C@@H](CO)C[C@H]12

1: C4-C5-B6-O7 41°; C5-B6-O7-H32 180°; C5-B6-O8-H33 -1°; C5-C9-C10-O11 -85°; C9-C10-O11-H35 -11°; C1 on N2 equatorial; B6 on C5 axial; C10 on C9 axial; C18 on C9 equatorial; C22 on C23 equatorial; hydrogen bond O11-H···N2 1.73 Å | 0.00
2: C4-C5-B6-O7 -170°; C5-B6-O7-H32 -2°; C5-B6-O8-H33 -179°; C5-C9-C10-O11 62°; C9-C10-O11-H35 179°; hydrogen bond O7-H···O11 2.02 Å | 2.07
3: C4-C5-B6-O7 116°; C5-B6-O7-H32 -180°; C5-B6-O8-H33 179°; C5-C9-C10-O11 175°; C9-C10-O11-H35 171°; C1 on N2 equatorial; B6 on C5 axial; C10 on C9 axial; C18 on C9 equatorial; C22 on C23 equatorial | 5.50
4: C4-C5-B6-O7 -163°; C5-B6-O7-H32 -177°; C5-B6-O8-H33 -179°; C5-C9-C10-O11 65°; C9-C10-O11-H35 -20°; hydrogen bond O11-H···O7 2.08 Å | 7.93

CN1CC[C@@H](B(O)O)[C@@]2([C@H](O)c3cncnc3)C[C@H](CO)C[C@@H]12

1: C4-C5-B6-O7 -110°; C5-B6-O7-H32 175°; C5-B6-O8-H33 -178°; C5-C9-C10-O11 60°; C9-C10-O11-H35 -170°; C1 on N2 equatorial; B6 on C5 equatorial; C10 on C9 equatorial; C18 on C9 axial; C22 on C23 equatorial | 0.00
2: C4-C5-B6-O7 31°; C5-B6-O7-H32 180°; C5-B6-O8-H33 13°; C5-C9-C10-O11 87°; C9-C10-O11-H35 -65°; C1 on N2 equatorial; B6 on C5 equatorial; C10 on C9 equatorial; C18 on C9 axial; C22 on C23 equatorial; hydrogen bond O11-H···O8 2.11 Å; hydrogen bond O21-H···O11 1.99 Å | 1.46
3: C4-C5-B6-O7 75°; C5-B6-O7-H32 -173°; C5-B6-O8-H33 177°; C5-C9-C10-O11 54°; C9-C10-O11-H35 55°; C1 on N2 equatorial; B6 on C5 equatorial; C10 on C9 equatorial; C18 on C9 axial; C22 on C23 equatorial | 1.48
4: C4-C5-B6-O7 -149°; C5-B6-O7-H32 177°; C5-B6-O8-H33 -175°; C5-C9-C10-O11 67°; C9-C10-O11-H35 175°; C1 on N2 equatorial; B6 on C5 axial; C10 on C9 axial; C18 on C9 equatorial; C22 on C23 axial | 6.67

CN1CC[C@@H](C(=O)[C@@H]2CCS[C@@H]3CCCC[C@@H]32)C1

1: C4-C5-C6-O7 -18°; C5-C6-C8-C9 179°; C6 on C8 equatorial; C13 on C12 equatorial; C16 on C17 axial; S11 on C12 axial; C8 on C17 equatorial | 0.00
2: C4-C5-C6-O7 83°; C5-C6-C8-C9 28°; C6 on C8 equatorial; C13 on C12 equatorial; C16 on C17 axial; S11 on C12 axial; C8 on C17 equatorial | 3.61
3: C4-C5-C6-O7 109°; C5-C6-C8-C9 88°; C6 on C8 equatorial; C13 on C12 equatorial; C16 on C17 axial; S11 on C12 axial; C8 on C17 equatorial | 5.60
4: C4-C5-C6-O7 -26°; C5-C6-C8-C9 -174° | 5.72
5: C4-C5-C6-O7 -173°; C5-C6-C8-C9 -162° | 6.39